Computed reaction thermochemistry (gas phase, 298.15 K, ±0.5 to 1 kcal/mol)

reaction: type; reaction enthalpy (kcal/mol); ΔG (kcal/mol)
- CS(=O)(=O)c1ccncc1N + chlorine (ClCl) → Nc1cnccc1S(=O)(=O)CCl + hydrogen chloride (Cl): chlorination of a saturated carbon; -22.6; -22.1
- CS(=O)(=O)c1ccncc1N + chlorine (ClCl) → CS(=O)(=O)c1cc(Cl)ncc1N + hydrogen chloride (Cl): chlorination of the aromatic ring; -29.2; -28.8
- CS(=O)(=O)c1ccncc1N + nitric acid (O[N+](=O)[O-]) → CS(=O)(=O)c1c(N)cncc1[N+](=O)[O-] + water (O): nitration of the aromatic ring with nitric acid; -20.4; -18.9
- CS(=O)(=O)c1ccncc1N + nitric acid (O[N+](=O)[O-]) → CS(=O)(=O)c1cc([N+](=O)[O-])ncc1N + water (O): nitration of the aromatic ring with nitric acid; -28.1; -26.7
- CS(=O)(=O)c1ccncc1N + chlorine (ClCl) → CS(=O)(=O)c1ccnc(Cl)c1N + hydrogen chloride (Cl): chlorination of the aromatic ring; -31.6; -31.0
- Nc1ccc(C(O)=CC(=O)CBr)cc1 + methanol (CO) → COC(O)(C=C(O)c1ccc(N)cc1)CBr: addition of methanol to the carbonyl group; 0.9; 14.4
- Nc1ccc(C(O)=CC(=O)CBr)cc1 + nitric acid (O[N+](=O)[O-]) → Nc1ccc(C(O)=CC(=O)CBr)c([N+](=O)[O-])c1 + water (O): nitration of the aromatic ring with nitric acid; -23.8; -22.0
- Nc1ccc(C(O)=CC(=O)CBr)cc1 + hydrogen ([H][H]) → Nc1ccc(C(O)CC(=O)CBr)cc1: hydrogenation of the C=C bond; -9.9; -1.3
- Nc1ccc(C(O)=CC(=O)CBr)cc1 + methylamine (CN) → CN=C(C=C(O)c1ccc(N)cc1)CBr + water (O): imine formation with methylamine; -0.7; 0.8
- Nc1ccc(C(O)=CC(=O)CBr)cc1 + hydrogen ([H][H]) → Nc1ccc(C(O)=CC(O)CBr)cc1: hydrogenation of the C=O bond; -6.5; 2.4
- Nc1ccc(C(O)=CC(=O)CBr)cc1 + hydrogen bromide (Br) → Nc1ccc(C(O)C(Br)C(=O)CBr)cc1: addition of hydrogen bromide to the C=C bond; 4.6; 15.2
- Nc1ccc(C(O)=CC(=O)CBr)cc1 + chlorine (ClCl) → Nc1ccc(C(O)=CC(=O)CBr)cc1Cl + hydrogen chloride (Cl): chlorination of the aromatic ring; -30.0; -29.1
- Nc1ccc(C(O)=CC(=O)CBr)cc1 + methane (C) → Cc1ccc(N)cc1 + O=C(C=CO)CBr: exchange of groups with methane; 12.4; 8.9
- CC(=O)SCCc1ccccc1 + chlorine (ClCl) → CC(=O)SCCc1cccc(Cl)c1 + hydrogen chloride (Cl): chlorination of the aromatic ring; -29.6; -28.9
- CC(=O)SCCc1ccccc1 + chlorine (ClCl) → CC(=O)SCC(Cl)c1ccccc1 + hydrogen chloride (Cl): chlorination of a saturated carbon; -29.2; -28.4
- CC(=O)SCCc1ccccc1 + chlorine (ClCl) → CC(=O)SCCc1ccc(Cl)cc1 + hydrogen chloride (Cl): chlorination of the aromatic ring; -29.5; -28.8
- CC(=O)SCCc1ccccc1 + chlorine (ClCl) → O=C(CCl)SCCc1ccccc1 + hydrogen chloride (Cl): chlorination of a saturated carbon; -23.0; -21.8
- CC(=O)SCCc1ccccc1 + methane (C) → ethylbenzene (CCc1ccccc1) + CSC(C)=O: exchange of groups with methane; 4.3; 1.2
- CCNC(=O)CCN + chlorine (ClCl) → CCNC(=O)C(Cl)CN + hydrogen chloride (Cl): chlorination of a saturated carbon; -28.5; -27.8
- CCNC(=O)CCN + chlorine (ClCl) → CCNC(=O)CC(N)Cl + hydrogen chloride (Cl): chlorination of a saturated carbon; -35.7; -34.9
- CCNC(=O)CCN + methane (C) → CCNC(=O)CC + methylamine (CN): exchange of groups with methane; 7.0; 4.1
- CCNC(=O)CCN + water (O) → ethylamine (CCN) + NCCC(=O)O: hydrolysis of the C(=O)-N bond; 7.1; 5.5
- CNC(=O)OCO → CNC(=O)OC=O + hydrogen ([H][H]): loss of hydrogen from the alcohol; 13.4; 4.1
- CNC(=O)OCO + chlorine (ClCl) → O=C(NCCl)OCO + hydrogen chloride (Cl): chlorination of a saturated carbon; -29.6; -28.4
- CNC(=O)OCO + water (O) → methylamine (CN) + O=C(O)OCO: hydrolysis of the C(=O)-N bond; 9.7; 9.5
- CNC(=O)OCO + chlorine (ClCl) → CNC(=O)OC(O)Cl + hydrogen chloride (Cl): chlorination of a saturated carbon; -30.5; -29.8
- CNC(=O)OCO + water (O) → CNC(=O)O + OCO: hydrolysis of the C(=O)-O bond; 3.8; 2.5
- CC(=O)OCNc1cccc(C(=O)O)c1 + chlorine (ClCl) → CC(=O)OC(Cl)Nc1cccc(C(=O)O)c1 + hydrogen chloride (Cl): chlorination of a saturated carbon; -27.3; -27.0
- CC(=O)OCNc1cccc(C(=O)O)c1 → CC(=O)OCNc1ccccc1 + carbon dioxide (O=C=O): loss of carbon dioxide; -3.6; -14.6
- CC(=O)OCNc1cccc(C(=O)O)c1 + methane (C) → ethane (CC) + O=COCNc1cccc(C(=O)O)c1: exchange of groups with methane; 10.4; 10.0
- CC(=O)OCNc1cccc(C(=O)O)c1 + methanol (CO) → COC(=O)c1cccc(NCOC(C)=O)c1 + water (O): esterification with methanol; -4.9; -3.6
- CC(=O)OCNc1cccc(C(=O)O)c1 + nitric acid (O[N+](=O)[O-]) → CC(=O)OCNc1cccc(C(=O)O)c1[N+](=O)[O-] + water (O): nitration of the aromatic ring with nitric acid; -22.3; -20.5
- CC(=O)OCNc1cccc(C(=O)O)c1 + water (O) → acetic acid (CC(=O)O) + O=C(O)c1cccc(NCO)c1: hydrolysis of the C(=O)-O bond; 5.0; 2.9
- CC(=O)OCNc1cccc(C(=O)O)c1 + methylamine (CN) → CNC(=O)c1cccc(NCOC(C)=O)c1 + water (O): condensation of the acid with methylamine; -6.1; -5.0
- CC(=O)OCNc1cccc(C(=O)O)c1 + nitric acid (O[N+](=O)[O-]) → CC(=O)OCNc1cc(C(=O)O)cc([N+](=O)[O-])c1 + water (O): nitration of the aromatic ring with nitric acid; -29.6; -28.1
- NC(=O)c1cccc(CCF)c1 + chlorine (ClCl) → NC(=O)c1cccc(CC(F)Cl)c1 + hydrogen chloride (Cl): chlorination of a saturated carbon; -31.2; -30.5
- NC(=O)c1cccc(CCF)c1 + chlorine (ClCl) → NC(=O)c1cccc(C(Cl)CF)c1 + hydrogen chloride (Cl): chlorination of a saturated carbon; -27.9; -27.1
- NC(=O)c1cccc(CCF)c1 + chlorine (ClCl) → NC(=O)c1ccc(Cl)c(CCF)c1 + hydrogen chloride (Cl): chlorination of the aromatic ring; -29.8; -29.2
- NC(=O)c1cccc(CCF)c1 + nitric acid (O[N+](=O)[O-]) → NC(=O)c1cc(CCF)ccc1[N+](=O)[O-] + water (O): nitration of the aromatic ring with nitric acid; -24.6; -23.1
- NC(=O)c1cccc(CCF)c1 + nitric acid (O[N+](=O)[O-]) → NC(=O)c1ccc([N+](=O)[O-])c(CCF)c1 + water (O): nitration of the aromatic ring with nitric acid; -28.0; -26.3
- NC(=O)c1cccc(CCF)c1 + methane (C) → CCc1cccc(C(N)=O)c1 + fluoromethane (CF): exchange of groups with methane; 6.1; 4.6
- NC(=O)c1cccc(CCF)c1 + water (O) → ammonia (N) + O=C(O)c1cccc(CCF)c1: hydrolysis of the C(=O)-N bond; 0.1; 0.0
- NC(=O)c1cccc(CCF)c1 + chlorine (ClCl) → NC(=O)c1cccc(CCF)c1Cl + hydrogen chloride (Cl): chlorination of the aromatic ring; -26.2; -25.5
- C#Cc1cccc(C(=O)NCS(C)(=O)=O)c1 + water (O) → C#Cc1cccc(C(=O)O)c1 + CS(=O)(=O)CN: hydrolysis of the C(=O)-N bond; 4.8; 2.6
- C#Cc1cccc(C(=O)NCS(C)(=O)=O)c1 + chlorine (ClCl) → C#Cc1cc(C(=O)NCS(C)(=O)=O)ccc1Cl + hydrogen chloride (Cl): chlorination of the aromatic ring; -28.0; -27.1
- C#Cc1cccc(C(=O)NCS(C)(=O)=O)c1 + chlorine (ClCl) → C#Cc1ccc(Cl)c(C(=O)NCS(C)(=O)=O)c1 + hydrogen chloride (Cl): chlorination of the aromatic ring; -26.7; -25.9
- C#Cc1cccc(C(=O)NCS(C)(=O)=O)c1 + chlorine (ClCl) → C#Cc1cccc(C(=O)NCS(=O)(=O)CCl)c1 + hydrogen chloride (Cl): chlorination of a saturated carbon; -22.1; -21.0
- C#Cc1cccc(C(=O)NCS(C)(=O)=O)c1 + hydrogen ([H][H]) → C=Cc1cccc(C(=O)NCS(C)(=O)=O)c1: hydrogenation of the C#C bond to C=C; -41.4; -32.5
- C#Cc1cccc(C(=O)NCS(C)(=O)=O)c1 + nitric acid (O[N+](=O)[O-]) → C#Cc1cc(C(=O)NCS(C)(=O)=O)cc([N+](=O)[O-])c1 + water (O): nitration of the aromatic ring with nitric acid; -28.0; -26.3
- C#Cc1cccc(C(=O)NCS(C)(=O)=O)c1 + methane (C) → acetylene (C#C) + Cc1cccc(C(=O)NCS(C)(=O)=O)c1: exchange of groups with methane; 7.2; 6.6
- C#Cc1cccc(C(=O)NCS(C)(=O)=O)c1 + chlorine (ClCl) → C#Cc1cccc(C(=O)NC(Cl)S(C)(=O)=O)c1 + hydrogen chloride (Cl): chlorination of a saturated carbon; -24.7; -23.9